# Computed bonds broken and formed (isolated molecules, 298.15 K, bond dissociation enthalpies in kJ/mol, ±3 kJ/mol)

NC1CCC(Cl)CC1 + Cl -> ClCl + NC1CCCCC1; broken Cl-C in NC1CCC(Cl)CC1 361, Cl-H in Cl 431; formed Cl-Cl in ClCl 242, C-H in NC1CCCCC1 415; ΔH 792 - 657 = 135 kJ/mol

CC(C)c1cc(O)cc(C(F)(F)F)c1 + Cl -> CC(C)c1cc(O)cc(C(F)(F)F)c1Cl + [H][H]; broken C-H in CC(C)c1cc(O)cc(C(F)(F)F)c1 479, Cl-H in Cl 431; formed C-Cl in CC(C)c1cc(O)cc(C(F)(F)F)c1Cl 395, H-H in [H][H] 435; ΔH 910 - 830 = 80 kJ/mol

C=C(C)C1C=CC(OC(C)=O)C=C1 + ClCl -> C=C(C)Cl + CC(=O)OC1C=CC(Cl)C=C1; broken C-C in C=C(C)C1C=CC(OC(C)=O)C=C1 311, Cl-Cl in ClCl 242; formed C-Cl in C=C(C)Cl 393, C-Cl in CC(=O)OC1C=CC(Cl)C=C1 252; ΔH 553 - 645 = -92 kJ/mol